**Reaction energies, calculated (gas phase, 298.15 K, from a machine-learned potential, ±0.6 kcal/mol)**

reaction,type,reaction enthalpy (kcal/mol),Gibbs energy of reaction (kcal/mol)
COc1ccc(C2CC2C=CC#N)cc1 + O[N+](=O)[O-] -> COc1ccc(C2CC2C=CC#N)cc1[N+](=O)[O-] + O,nitration of the aromatic ring with nitric acid,-24.8,-23.5
CS(=O)(=O)CSCO + OO -> CS(=O)(=O)CS(=O)CO + O,oxidation of the sulfur atom with hydrogen peroxide,-46.2,-45.1
CCCNC(=O)C(N)[N+](=O)[O-] + 3 [H][H] -> CCCNC(=O)C(N)N + 2 O,reduction of the nitro group with hydrogen,-107.4,-103.7